Computed conformers (gas phase, atoms numbered as in the SMILES, hydrogens last, ±0.1 kcal/mol)

N#CCBC=O

conformer: shape, relative energy (kcal/mol)
1: C2-C3-B4-C5 -23°; C3-B4-C5-O6 -86°, 0.00
2: C2-C3-B4-C5 179°; C3-B4-C5-O6 2°, 1.39
3: C2-C3-B4-C5 180°; C3-B4-C5-O6 179°, 2.99

10
N#CCBC=O conformer 1, 0.00 kcal/mol
N -1.40 -0.99 -2.04
C -0.46 -0.52 -1.54
C 0.69 0.05 -0.86
B 0.58 0.07 0.71
C -0.80 0.03 1.42
O -1.14 1.21 1.44
H 0.84 1.08 -1.19
H 1.59 -0.49 -1.16
H 1.55 0.32 1.36
H -1.45 -0.75 1.84

10
N#CCBC=O conformer 2, 1.39 kcal/mol
N -1.71 2.66 0.62
C -0.91 1.83 0.54
C 0.07 0.77 0.42
B -0.37 -0.48 -0.40
C 0.71 -1.65 -0.55
O 1.80 -1.56 0.00
H 1.00 1.16 -0.01
H 0.37 0.43 1.42
H -1.45 -0.59 -0.89
H 0.49 -2.56 -1.14

10
N#CCBC=O conformer 3, 2.99 kcal/mol
N 1.22 -0.09 3.00
C 0.81 -0.33 1.95
C 0.29 -0.60 0.61
B -0.14 0.65 -0.23
C -0.71 0.39 -1.70
O -1.08 1.30 -2.42
H 1.03 -1.16 0.04
H -0.57 -1.27 0.69
H -0.06 1.77 0.16
H -0.77 -0.65 -2.09

N#CCBCB(O)O

1: C2-C3-B4-C5 10°; C3-B4-C5-B6 -86°; B4-C5-B6-O7 85°; C5-B6-O7-H14 -1°; C5-B6-O8-H15 -180°; hydrogen bond O7-H···N1 2.20 Å, 0.00
2: C2-C3-B4-C5 -164°; C3-B4-C5-B6 87°; B4-C5-B6-O7 -72°; C5-B6-O7-H14 179°; C5-B6-O8-H15 1°, 4.07
3: C2-C3-B4-C5 -105°; C3-B4-C5-B6 72°; B4-C5-B6-O7 -80°; C5-B6-O7-H14 173°; C5-B6-O8-H15 -178°, 6.98

15
N#CCBCB(O)O conformer 1, 0.00 kcal/mol
N -0.48 -2.67 -0.10
C -1.07 -1.73 -0.43
C -1.70 -0.47 -0.80
B -0.69 0.76 -0.78
C 0.83 0.56 -0.65
B 1.18 0.48 0.91
O 1.11 -0.66 1.65
O 1.55 1.64 1.53
H -2.55 -0.28 -0.15
H -2.10 -0.54 -1.81
H -1.18 1.84 -0.86
H 1.39 1.40 -1.05
H 1.16 -0.38 -1.09
H 0.82 -1.43 1.16
H 1.74 1.49 2.46

15
N#CCBCB(O)O conformer 2, 4.07 kcal/mol
N -3.21 1.87 -1.35
C -2.11 1.73 -1.03
C -0.73 1.51 -0.62
B -0.12 0.09 -0.99
C 1.18 -0.37 -0.30
B 0.73 -1.09 1.04
O 0.25 -0.30 2.04
O 0.76 -2.43 1.25
H -0.62 1.69 0.45
H -0.10 2.26 -1.11
H -0.70 -0.61 -1.76
H 1.80 0.47 -0.00
H 1.76 -1.07 -0.92
H -0.01 -0.81 2.81
H 1.10 -2.93 0.50

15
N#CCBCB(O)O conformer 3, 6.98 kcal/mol
N 2.17 1.89 -0.67
C 2.01 0.87 -0.14
C 1.73 -0.42 0.49
B 0.60 -1.10 -0.40
C -0.86 -1.16 0.09
B -1.39 0.33 -0.03
O -1.05 1.19 0.97
O -2.12 0.67 -1.13
H 2.65 -1.01 0.48
H 1.42 -0.24 1.51
H 0.92 -1.46 -1.49
H -0.90 -1.41 1.15
H -1.49 -1.82 -0.50
H -1.29 2.10 0.84
H -2.40 1.58 -1.17

N#CCBCBr

1: C2-C3-B4-C5 -180°; C3-B4-C5-Br6 -2°, 0.00
2: C2-C3-B4-C5 1°; C3-B4-C5-Br6 178°, 0.67

11
N#CCBCBr conformer 1, 0.00 kcal/mol
N -0.35 -3.37 -0.49
C 0.03 -2.30 -0.24
C 0.47 -0.95 0.07
B -0.58 0.18 -0.18
C -0.26 1.68 0.09
Br 1.50 2.07 0.82
H 1.37 -0.72 -0.51
H 0.80 -0.90 1.11
H -1.67 -0.06 -0.60
H -0.98 2.11 0.78
H -0.34 2.25 -0.84

11
N#CCBCBr conformer 2, 0.67 kcal/mol
N 0.22 -0.01 2.73
C 0.54 -0.42 1.69
C 0.90 -0.89 0.36
B 0.13 -0.20 -0.83
C -0.92 0.90 -0.54
Br -1.75 1.69 -2.11
H 0.75 -1.97 0.30
H 1.97 -0.74 0.20
H 0.39 -0.57 -1.93
H -0.49 1.72 0.04
H -1.73 0.50 0.08